Conformers, calculated (gas phase, atoms numbered as in the SMILES, hydrogens last, from a machine-learned potential, ±0.1 kcal/mol):

**CC(C)(C)c1ccc(S(C)(=O)=O)nn1**

conformer	shape	ΔE (kcal/mol)
1	C1-C2-C5-C6 -120°; C7-C8-S9-C10 -142°	0.00
2	C1-C2-C5-C6 -59°; C7-C8-S9-C10 144°	0.40

**NN[C@H](CC[C@H]1OCS[C@H]2CCCC[C@H]12)c1ccccn1**

conformer	shape	ΔE (kcal/mol)
1	H22-N1-N2-C3 95°; N1-N2-C3-C4 -59°; N2-C3-C4-C5 151°; C3-C4-C5-C6 68°; C4-C5-C6-O7 -74°; C5 on C6 equatorial; C11 on C10 equatorial; C14 on C15 equatorial; S9 on C10 equatorial; C6 on C15 equatorial	0.00
2	H22-N1-N2-C3 25°; N1-N2-C3-C4 67°; N2-C3-C4-C5 68°; C3-C4-C5-C6 -78°; C4-C5-C6-O7 141°; C5 on C6 equatorial; C11 on C10 equatorial; C14 on C15 equatorial; S9 on C10 equatorial; C6 on C15 equatorial; hydrogen bond N1-H···N21 2.16 Å	1.77
3	H22-N1-N2-C3 -161°; N1-N2-C3-C4 -160°; N2-C3-C4-C5 -68°; C3-C4-C5-C6 64°; C4-C5-C6-O7 50°	3.15
4	H22-N1-N2-C3 29°; N1-N2-C3-C4 61°; N2-C3-C4-C5 59°; C3-C4-C5-C6 -163°; C4-C5-C6-O7 64°; hydrogen bond N1-H···N21 2.19 Å	3.45
5	H22-N1-N2-C3 -85°; N1-N2-C3-C4 -168°; N2-C3-C4-C5 57°; C3-C4-C5-C6 57°; C4-C5-C6-O7 58°	3.51